Distorted molecules, computed positions (Å) and forces (kcal/mol/Å, ±0.2). Atoms in the order of the SMILES, hydrogens last

**C=C(C)C(=O)/C=C/[C@H](N)O**

Energy above the relaxed shape: 70.4 kcal/mol

atom  x (Å)   y (Å)   z (Å)   Fx (kcal/mol/Å)  Fy (kcal/mol/Å)  Fz (kcal/mol/Å)
C1    2.428   0.973   -0.905  175.0            -183.7           46.7
C2    1.426   1.622   -0.786  -261.6           167.9            -41.1
C3    1.256   3.006   -1.420  36.4             -5.0             -7.9
C4    -0.020  1.202   -0.363  85.4             -96.0            68.5
O5    -0.859  1.983   -0.153  -63.0            66.6             -11.0
C6    -0.196  -0.230  0.280   245.2            70.5             -139.5
C7    -1.203  -0.664  0.772   -245.3           -47.8            96.8
C8    -1.544  -2.028  1.332   149.5            3.1              23.6
N9    -0.405  -2.963  0.875   -44.1            -22.1            28.4
O10   -2.709  -2.564  0.992   -85.4            15.6             3.2
H11   3.373   1.346   -1.159  23.9             10.9             -17.0
H12   2.427   -0.013  -0.366  9.1              14.5             -23.0
H13   0.517   3.023   -2.247  11.6             0.3              15.7
H14   1.017   3.700   -0.655  -20.9            16.4             13.8
H15   2.247   3.376   -1.747  -11.0            -9.2             -8.3
H16   0.697   -0.883  0.145   -17.5            10.2             4.7
H17   -2.034  0.085   0.861   7.2              -15.5            -2.1
H18   -1.278  -1.940  2.469   -25.7            -8.2             -35.2
H19   -0.388  -3.101  -0.173  -12.8            -1.2             40.9
H20   -0.670  -3.866  1.422   20.9             38.8             -44.9
H21   -3.432  -1.932  1.268   23.2             -26.1            -12.4

Bond to hydrogen, length, relaxed length, force on H away from its neighbour:
C1–H11 1.047 1.081 29.6
C1–H12 1.124 1.079 -23.8
C3–H13 1.109 1.089 -19.4
C3–H14 1.060 1.089 25.4
C3–H15 1.107 1.087 -10.5
C6–H16 1.114 1.078 -20.6
C7–H17 1.122 1.085 -15.8
C8–H18 1.171 1.095 -40.6
N9–H19 1.057 1.013 -40.6
N9–H20 1.089 1.010 -59.8
O10–H21 0.999 0.961 -36.7

**CP(C)[C@H](N[Si](C)(C)C)C(=O)O**

Energy above the relaxed shape: 12.9 kcal/mol

atom  x (Å)   y (Å)   z (Å)   Fx (kcal/mol/Å)  Fy (kcal/mol/Å)  Fz (kcal/mol/Å)
C1    -1.407  3.015   -0.556  8.5              40.3             65.3
P2    -1.338  1.886   0.905   -7.1             -16.2            -17.5
C3    -3.136  1.483   1.072   7.3              36.7             -2.0
C4    -0.766  0.290   0.022   27.1             14.7             38.9
N5    0.734   0.309   0.077   -34.2            -35.9            -43.2
Si6   1.618   -1.192  0.205   -33.8            -17.5            9.9
C7    1.254   -1.961  1.870   16.8             6.9              20.5
C8    3.367   -0.823  0.030   35.4             18.8             4.7
C9    0.995   -2.399  -1.094  -10.5            39.1             -21.6
C10   -1.371  0.125   -1.326  52.8             22.8             -38.9
O11   -2.472  -0.197  -1.598  -46.2            -15.3            8.8
O12   -0.524  0.476   -2.341  36.2             3.0              34.7
H13   -0.446  3.220   -0.956  22.8             0.9              -5.3
H14   -2.023  2.708   -1.311  -39.5            -21.9            -43.6
H15   -1.784  3.992   -0.153  5.2              -17.7            -8.9
H16   -3.556  1.153   0.139   -4.3             -2.1             -9.2
H17   -3.284  0.736   1.814   -1.4             -13.8            15.5
H18   -3.633  2.420   1.408   4.2              -14.3            -4.8
H19   -1.125  -0.513  0.643   -8.9             -8.7             7.4
H20   1.104   1.108   0.499   11.0             30.0             17.3
H21   0.188   -2.149  1.993   -0.7             -3.0             -0.3
H22   1.806   -2.919  2.002   -9.3             13.5             -0.2
H23   1.551   -1.259  2.705   -4.8             -17.5            -18.7
H24   3.582   -0.390  -0.943  1.2              -2.2             -6.1
H25   4.009   -1.694  0.170   -2.2             -1.1             -1.8
H26   3.723   -0.065  0.751   -6.1             -7.1             -2.2
H27   -0.093  -2.540  -1.051  4.8              1.1              1.2
H28   1.448   -3.351  -1.039  13.3             -26.0            8.1
H29   1.227   -2.021  -2.116  -5.3             -3.0             13.3
H30   0.362   0.619   -1.860  -32.2            -4.4             -21.0

Bond to hydrogen, length, relaxed length, force on H away from its neighbour:
C1–H13 1.061 1.088 22.8
C1–H14 1.022 1.091 62.6
C1–H15 1.122 1.090 -20.4
C3–H16 1.075 1.089 10.3
C3–H17 1.063 1.089 20.7
C3–H18 1.113 1.090 -15.4
C4–H19 1.077 1.094 13.7
N5–H20 0.976 1.013 36.2
C7–H21 1.089 1.091 1.2
C7–H22 1.114 1.092 -16.2
C7–H23 1.131 1.090 -25.9
C8–H24 1.086 1.090 4.8
C8–H25 1.091 1.092 -0.6
C8–H26 1.105 1.090 -8.3
C9–H27 1.098 1.092 -4.9
C9–H28 1.056 1.092 29.6
C9–H29 1.114 1.091 -14.3
O12–H30 1.018 0.979 -38.6

**COCc1cc(-c2ccc(C(F)(F)F)cc2)[nH]n1**

Energy above the relaxed shape: 62.3 kcal/mol

atom  x (Å)   y (Å)   z (Å)   Fx (kcal/mol/Å)  Fy (kcal/mol/Å)  Fz (kcal/mol/Å)
C1    3.720   2.581   -1.820  -23.0            -63.7            12.4
O2    3.343   1.618   -2.855  -24.3            16.7             12.5
C3    1.938   1.771   -3.250  26.8             32.6             48.3
C4    1.005   1.445   -2.114  -26.5            118.6            -55.4
C5    0.842   0.322   -1.496  3.2              -164.1           93.0
C6    -0.194  0.457   -0.482  74.6             -17.1            -66.6
C7    -0.751  -0.459  0.439   -60.8            8.1              33.6
C8    -2.106  -0.198  0.874   0.5              -25.4            -16.6
C9    -2.749  -1.065  1.726   66.2             -58.4            67.6
C10   -1.893  -2.166  2.464   -49.0            85.1             -87.5
C11   -2.611  -3.140  3.398   52.9             65.2             -126.6
F12   -3.540  -2.507  3.996   -59.3            3.8              37.8
F13   -3.008  -4.153  2.655   -42.5            -26.1            -6.7
F14   -1.739  -3.592  4.161   65.1             -48.8            101.8
C15   -0.590  -2.285  1.966   -52.0            -68.4            65.7
C16   -0.081  -1.531  0.994   66.8             64.3             -50.4
N17   -0.543  1.689   -0.710  -77.2            79.1             32.8
N18   0.021   2.401   -1.657  73.2             -46.8            -28.9
H19   3.548   3.555   -2.172  3.7              32.9             -11.0
H20   4.750   2.310   -1.613  1.5              11.9             0.7
H21   3.110   2.441   -0.873  13.7             0.5              -24.3
H22   1.808   1.101   -4.056  -3.7             -10.0            -22.1
H23   1.769   2.839   -3.490  -0.7             -13.6            -9.0
H24   1.413   -0.687  -1.538  -20.3            49.2             -9.1
H25   -2.724  0.538   0.361   7.9              1.5              3.7
H26   -3.752  -0.946  2.092   -6.7             4.2              -6.6
H27   -0.044  -3.136  2.343   10.8             2.3              3.8
H28   1.009   -1.524  0.749   -23.3            -16.3            3.8
H29   -1.233  2.254   -0.217  2.1              -17.4            3.3

Bond to hydrogen, length, relaxed length, force on H away from its neighbour:
C1–H19 1.050 1.094 33.6
C1–H20 1.085 1.086 -1.4
C1–H21 1.135 1.093 -27.7
C3–H22 1.056 1.089 23.7
C3–H23 1.108 1.095 -11.1
C5–H24 1.160 1.076 -52.5
C8–H25 1.089 1.081 -5.2
C9–H26 1.074 1.079 4.5
C15–H27 1.079 1.080 5.0
C16–H28 1.117 1.080 -23.7
N17–H29 1.019 1.003 -9.5